**Calculated reaction enthalpies from bond strengths (isolated molecules, 298.15 K, bond dissociation enthalpies in kJ/mol, from a machine-learned potential, ±1.8 kJ/mol)**

CN=C(CCCl)OC + methane (C) → CN=C(C)OC + chloroethane (CCCl): ΔH 6 kJ/mol
  broken: C-C in CN=C(CCCl)OC 388, C-H in methane (C) 438
  formed: C-C in CN=C(C)OC 395, C-H in chloroethane (CCCl) 425

N#CCCO + hydrogen bromide (Br) → N#CCBr + methanol (CO): ΔH 57 kJ/mol
  broken: C-C in N#CCCO 337, Br-H in hydrogen bromide (Br) 365
  formed: C-Br in N#CCBr 243, C-H in methanol (CO) 402

COC1C=C1 + hydrogen fluoride (F) → fluoromethane (CF) + OC1C=C1: ΔH 17 kJ/mol
  broken: C-O in COC1C=C1 306, F-H in hydrogen fluoride (F) 570
  formed: C-F in fluoromethane (CF) 461, O-H in OC1C=C1 398